Calculated geometry (isolated molecules, Å, at the energy minimum):

34
C13H20Si
C 0.6652 -2.4742 2.1321
H 1.8474 -1.7887 3.7961
C 1.9115 -0.3303 2.1938
H -0.9135 3.8269 -0.6901
C -0.0659 -1.9541 0.9146
H -0.0686 2.9575 0.5870
H 1.4599 0.9974 0.5599
H 1.5090 -3.0839 1.7934
H 2.3879 0.4225 2.8227
H -2.7251 1.5432 -2.4728
H 0.0046 -3.1449 2.6842
C -1.4167 -1.1229 -1.3739
C 1.1886 -1.3692 3.0356
H -2.1972 -3.1247 -1.4619
C -0.8373 2.8653 -0.1785
H -1.9501 -0.8171 -2.2639
H 0.3552 -0.8908 3.5575
H 1.4443 1.0418 -2.9273
H 2.7028 -0.8193 1.6188
C -1.5618 -2.4325 -0.9268
C -0.6048 -0.2057 -0.6993
H 1.2947 2.7756 -2.6392
C -0.8855 -2.8384 0.2094
C 1.2412 1.7941 -2.1637
H -1.6381 2.7044 -3.2318
Si -0.4609 1.5247 -1.4300
C -1.7022 1.6956 -2.8192
H -1.5108 0.9958 -3.6332
H 0.2626 0.9852 1.8324
C 0.9262 0.3409 1.2475
C 0.0747 -0.6362 0.4639
H -0.9880 -3.8558 0.5670
H 2.0402 1.7398 -1.4247
H -1.7894 2.6781 0.3201

Structure: C[Si](C)(C)c1cccc2c1CCCC2

32
C12H13F3N2OSi
H -1.9006 -0.8783 3.2658
C -2.4800 -0.8193 0.0727
H -1.2975 0.7577 3.5605
C -1.9224 0.1507 2.9039
C 3.0974 -1.2248 0.9102
H 4.0926 -1.1036 -1.6387
O 0.6398 0.4347 -3.6331
H -2.3980 -1.8597 0.3908
H -0.8801 2.6985 1.2004
C 1.0767 -0.7531 2.1392
H -2.2008 -0.7588 -0.9778
C 1.1090 -0.3375 -0.2107
C -0.6451 0.8734 -3.6847
H 2.8948 -1.5362 3.0084
H 4.1222 -1.5675 0.8543
H -2.5324 2.4175 0.6505
C 3.0658 -0.7705 -1.5329
N 2.4613 -0.3667 -2.6232
Si -1.3947 0.2804 1.1140
F -1.5183 -0.0519 -3.3087
F -0.8459 1.9614 -2.9529
C 0.3951 -0.3144 1.0186
C 2.4452 -0.7876 -0.2634
F -0.8832 1.1764 -4.9489
H -2.9478 0.5113 3.0044
H -1.1802 2.1723 -0.4601
C 1.1868 0.0360 -2.4403
C -1.5039 2.0600 0.5731
H 0.5720 -0.7554 3.0967
N 0.4830 0.0826 -1.3536
H -3.5261 -0.5220 0.1677
C 2.4157 -1.2057 2.0978

Structure: C[Si](C)(C)c1cccc2cnc(OC(F)(F)F)nc12